Computed conformers of C/N=C(\CC#N)Cc1ccc(N)cc1 (isolated molecules, atoms numbered as in the SMILES, hydrogens last, ±0.4 kJ/mol)

| conformer | shape | relative energy (kJ/mol) |
| --- | --- | --- |
| 1 | N2-C3-C4-C5 140°; N2-C3-C7-C8 116°; C3-C7-C8-C9 -70°; C10-C11-N12-H24 156° | 0.00 |
| 2 | N2-C3-C4-C5 110°; N2-C3-C7-C8 114°; C3-C7-C8-C9 112°; C10-C11-N12-H24 27° | 0.82 |
| 3 | N2-C3-C4-C5 -84°; N2-C3-C7-C8 -114°; C3-C7-C8-C9 64°; C10-C11-N12-H24 -27° | 1.15 |
| 4 | N2-C3-C4-C5 -62°; N2-C3-C7-C8 119°; C3-C7-C8-C9 122°; C10-C11-N12-H24 27° | 1.48 |
| 5 | N2-C3-C4-C5 -75°; N2-C3-C7-C8 120°; C3-C7-C8-C9 112°; C10-C11-N12-H24 -156° | 1.82 |